Electron affinities of radicals (computed, isolated molecules, 298.15 K, ±0.4 kcal/mol)

{"radical": "O=C(O)[CH]C(=S)CBr", "anion": "O=C(O)[CH-]C(=S)CBr", "electron_affinity_kcal_per_mol": 73.9}
{"radical": "[O]C(=S)CCl", "anion": "[O-]C(=S)CCl", "electron_affinity_kcal_per_mol": 74.7}
{"radical": "O=[N+]([O-])CC([S])=S", "anion": "O=[N+]([O-])CC(=S)[S-]", "electron_affinity_kcal_per_mol": 78.0}
{"radical": "[O]B(O)CC=S", "anion": "[O-]B(O)CC=S", "electron_affinity_kcal_per_mol": 81.7}
{"radical": "[O]C(=O)CC(=S)CBr", "anion": "O=C([O-])CC(=S)CBr", "electron_affinity_kcal_per_mol": 96.1}